Calculated electron affinities of radicals (gas phase, 298.15 K, ±2 kJ/mol)

radical: anion | electron affinity (kJ/mol)
- OC1CCCC(C(F)(F)F)[N]1: OC1CCCC(C(F)(F)F)[N-]1 | 167.4
- CC(=O)O[C](C#N)Cc1ccc(N)cc1: CC(=O)O[C-](C#N)Cc1ccc(N)cc1 | 168.9
- [CH2]C(=O)Nc1ccc2nc(C3CC3)[nH]c2c1: [CH2-]C(=O)Nc1ccc2nc(C3CC3)[nH]c2c1 | 182.1
- C=C([O])CC#CC: C=C([O-])CC#CC | 186.1
- Cc1cccnc1[NH]: Cc1cccnc1[NH-] | 192.1
- [CH2]C(=O)NCSCc1ccc(Cl)cc1: [CH2-]C(=O)NCSCc1ccc(Cl)cc1 | 198.8
- CC(=O)OC(C#N)Cc1ccc([NH])cc1: CC(=O)OC(C#N)Cc1ccc([NH-])cc1 | 199.1
- [CH2]C(=O)NCCCC(=O)O: [CH2-]C(=O)NCCCC(=O)O | 224.5
- CC(=O)NCC[CH]C(=O)O: CC(=O)NCC[CH-]C(=O)O | 229.8
- [CH2]C(=O)OC(C#N)Cc1ccc(N)cc1: [CH2-]C(=O)OC(C#N)Cc1ccc(N)cc1 | 230.9
- CC(=O)[N]c1ccc2nc(C3CC3)[nH]c2c1: CC(=O)[N-]c1ccc2nc(C3CC3)[nH]c2c1 | 245.2
- [O]C1CCCC(C(F)(F)F)N1: [O-]C1CCCC(C(F)(F)F)N1 | 247.3
- [CH2]S(=O)(=O)c1cccc(C(=O)OCF)c1: [CH2-]S(=O)(=O)c1cccc(C(=O)OCF)c1 | 254.0
- CC(=O)[N]CCCC(=O)O: CC(=O)[N-]CCCC(=O)O | 272.0
- COC(=O)c1c[nH]c2cc(C([NH])=O)ccc12: COC(=O)c1c[nH]c2cc(C([NH-])=O)ccc12 | 298.9
- CC(=O)Nc1ccc2c(c1)[N]C(C1CC1)=N2: CC(=O)Nc1ccc2nc(C3CC3)[n-]c2c1 | 304.2
- CC(=O)[N]CSCc1ccc(Cl)cc1: CC(=O)[N-]CSCc1ccc(Cl)cc1 | 309.0
- COC(=O)C1=C[N]c2cc(C(N)=O)ccc21: COC(=O)c1c[n-]c2cc(C(N)=O)ccc12 | 325.0
- [O]B(O)C1CCC(SCC(F)F)CS1: [O-]B(O)C1CCC(SCC(F)F)CS1 | 328.7
- CC(=O)NCCCC([O])=O: CC(=O)NCCCC(=O)[O-] | 389.2